Bonds broken and formed (calculated, gas phase, 298.15 K, bond dissociation enthalpies in kcal/mol, ±0.6 kcal/mol)

CC(=O)Oc1cc2ccc(C(N)=O)cc2o1 + CCl -> Cc1cc2ccc(C(N)=O)cc2o1 + CC(=O)OCl; broken C-O in CC(=O)Oc1cc2ccc(C(N)=O)cc2o1 107.1, C-Cl in CCl 83.6; formed C-C in Cc1cc2ccc(C(N)=O)cc2o1 113.8, O-Cl in CC(=O)OCl 47.0; ΔH 190.7 - 160.8 = 29.9 kcal/mol

CC(=O)Oc1cc2ccc(CN)cc2o1 + CCl -> COc1cc2ccc(CN)cc2o1 + CC(=O)Cl; broken O-C in CC(=O)Oc1cc2ccc(CN)cc2o1 54.7, C-Cl in CCl 83.6; formed O-C in COc1cc2ccc(CN)cc2o1 45.5, C-Cl in CC(=O)Cl 84.2; ΔH 138.3 - 129.7 = 8.6 kcal/mol

CC(=O)Oc1cc2ccc(Cl)cc2o1 + CCl -> C + CC(=O)Oc1cc2ccc(Cl)c(Cl)c2o1; broken H-C in CC(=O)Oc1cc2ccc(Cl)cc2o1 116.9, C-Cl in CCl 83.6; formed H-C in C 104.7, C-Cl in CC(=O)Oc1cc2ccc(Cl)c(Cl)c2o1 97.4; ΔH 200.5 - 202.1 = -1.6 kcal/mol